**Computed effects of one substituent (gas phase, 298.15 K, ±2 kJ/mol)**

Bond dissociation enthalpy:

| substituent | molecule | product | bond dissociation enthalpy (kJ/mol) |
| --- | --- | --- | --- |
| H | CN(C=O)Cc1ccco1 | C[N]C=O + [CH2]c1ccco1 | 324 |
| propargyl | C#CCCN(C=O)Cc1ccco1 | C#CCC[N]C=O + [CH2]c1ccco1 | 326 |
| isopropyl | CC(C)CN(C=O)Cc1ccco1 | CC(C)C[N]C=O + [CH2]c1ccco1 | 327 |
| vinyl | C=CCN(C=O)Cc1ccco1 | C=CC[N]C=O + [CH2]c1ccco1 | 328 |
| hydroxy | O=CN(CO)Cc1ccco1 | O=C[N]CO + [CH2]c1ccco1 | 329 |
| isopropenyl | C=C(C)CN(C=O)Cc1ccco1 | C=C(C)C[N]C=O + [CH2]c1ccco1 | 329 |

| substituent | molecule | product | bond dissociation enthalpy (kJ/mol) |
| --- | --- | --- | --- |
| methylsulfonyl | C#CCCC(C)S(C)(=O)=O | C#CCCC([CH2])S(C)(=O)=O + [H] | 421 |
| methylthio | C#CCCC(C)SC | C#CCCC([CH2])SC + [H] | 422 |
| isopropyl | C#CCCC(C)C(C)C | C#CCCC([CH2])C(C)C + [H] | 423 |
| acetyl | C#CCCC(C)C(C)=O | C#CCCC([CH2])C(C)=O + [H] | 424 |
| H | C#CCCCC | C#CCCC[CH2] + [H] | 424 |
| ethyl | C#CCCC(C)CC | C#CCCC([CH2])CC + [H] | 425 |
| hydroxymethyl | C#CCCC(C)CO | C#CCCC([CH2])CO + [H] | 425 |
| methyl | C#CCCC(C)C | C#CCCC([CH2])C + [H] | 426 |
| dimethylamino | C#CCCC(C)N(C)C | C#CCCC([CH2])N(C)C + [H] | 426 |
| benzyl | C#CCCC(C)Cc1ccccc1 | C#CCCC([CH2])Cc1ccccc1 + [H] | 426 |
| vinyl | C#CCCC(C)C=C | C#CCCC([CH2])C=C + [H] | 426 |
| methoxy | C#CCCC(C)OC | C#CCCC([CH2])OC + [H] | 426 |
| formyl | C#CCCC(C)C=O | C#CCCC([CH2])C=O + [H] | 427 |
| methoxycarbonyl | C#CCCC(C)C(=O)OC | C#CCCC([CH2])C(=O)OC + [H] | 428 |
| ethynyl | C#CCCC(C)C#C | C#CCCC([CH2])C#C + [H] | 428 |
| acetamido | C#CCCC(C)NC(C)=O | C#CCCC([CH2])NC(C)=O + [H] | 429 |
| trifluoromethyl | C#CCCC(C)C(F)(F)F | C#CCCC([CH2])C(F)(F)F + [H] | 429 |
| carboxy | C#CCCC(C)C(=O)O | C#CCCC([CH2])C(=O)O + [H] | 430 |
| cyano | C#CCCC(C)C#N | C#CCCC([CH2])C#N + [H] | 431 |
| nitrosooxy | C#CCCC(C)ON=O | C#CCCC([CH2])ON=O + [H] | 431 |

Deprotonation enthalpy:

| substituent | molecule | product | deprotonation enthalpy (kJ/mol) |
| --- | --- | --- | --- |
| cyanomethyl | CSCC(N)CC#N | CSCC([NH-])CC#N | 1571 |
| hydroxy | CSCC(N)O | CSCC([NH-])O | 1575 |
| hydroxymethyl | CSCC(N)CO | CSCC([NH-])CO | 1583 |
| 4-chlorophenyl | CSCC(N)c1ccc(Cl)cc1 | CSCC([NH-])c1ccc(Cl)cc1 | 1590 |
| 2-oxopropyl | CSCC(N)CC(C)=O | CSCC([NH-])CC(C)=O | 1602 |
| propynyl | CC#CC(N)CSC | CC#CC([NH-])CSC | 1612 |
| allyl | C=CCC(N)CSC | C=CCC([NH-])CSC | 1615 |
| H | CSCCN | CSCC[NH-] | 1638 |